# Computed proton affinities (isolated molecules, 298.15 K, from a machine-learned potential, ±0.02 eV)

## COC(=O)c1oc(C(C)(C)C)cc1N(C)C

ion formed	atom	proton affinity (eV)
COC(=O)c1oc(C(C)(C)C)cc1[NH+](C)C	N	10.138
COC(=[OH+])c1oc(C(C)(C)C)cc1N(C)C	O	9.709

## O=C(O)c1nc2ccc([N+](=O)[O-])cc2[nH]1

ion formed	atom	proton affinity (eV)
O=C(O)c1[nH]c2cc([N+](=O)[O-])ccc2[nH+]1	N	9.189
O=[N+]([O-])c1ccc2nc(C(O)=[OH+])[nH]c2c1	O	8.260
O=C([OH2+])c1nc2ccc([N+](=O)[O-])cc2[nH]1	O	7.444

## COC1CC(O)CO1

ion formed	atom	proton affinity (eV)
C[OH+]C1CC(O)CO1	O	8.846
COC1CC(O)C[OH+]1	O	8.603

## CC(=O)Oc1ccnc(C2CC2)n1

ion formed	atom	proton affinity (eV)
CC(=O)Oc1ccnc(C2CC2)[nH+]1	N	9.721
CC(=O)Oc1cc[nH+]c(C2CC2)n1	N	9.657

## O=C(C=CO)CC(F)F

ion formed	atom	proton affinity (eV)
OC=CC(=[OH+])CC(F)F	O	8.636